Computed geometry (isolated molecules, Å, at the energy minimum)

27
C8H15NO2Si
H 2.624 2.470 -0.651
H 1.849 1.432 0.543
H 0.755 -1.531 -2.330
H -1.374 -3.001 3.608
N -1.073 -1.301 1.676
H -0.168 3.090 -1.943
H 2.168 2.042 -3.676
H 2.704 0.371 -3.506
C -0.487 -0.672 0.726
H -0.335 -2.466 -0.444
C -0.458 2.062 -1.722
C -0.094 -1.409 -0.460
C -2.292 -2.432 3.732
O -2.263 -0.240 4.705
C 1.835 1.028 -3.451
C -1.994 -0.965 3.793
H 1.137 0.726 -4.233
O -1.359 -0.395 2.716
C 2.272 1.454 -0.462
H -0.950 2.060 -0.748
H 3.139 0.793 -0.471
H -2.789 -2.702 4.656
H -1.194 1.754 -2.465
H -0.291 0.393 0.814
C 0.524 -0.848 -1.516
Si 1.037 0.943 -1.767
H -2.923 -2.656 2.876
SMILES: CC(=O)O/N=C/C=C\[Si](C)(C)C

27
C8H15NO2Si
O 0.879 1.472 2.404
H 0.909 -3.075 -2.044
H 0.578 0.558 0.241
H -2.767 -1.061 -2.940
H -1.697 -0.530 -4.237
C 0.898 2.166 4.764
C -0.230 -0.097 0.533
H 1.447 2.869 5.381
C 0.029 -2.744 -2.596
C -1.896 -0.444 -3.167
C 1.432 2.277 3.370
H 0.243 -2.844 -3.661
O 2.307 3.013 3.018
H 1.914 -0.142 -1.923
H -0.791 -3.422 -2.358
H -1.651 -1.522 0.023
H 1.019 1.151 5.136
H 1.311 0.119 -3.557
H -2.157 0.593 -2.956
H -1.422 -0.741 2.254
H -0.166 2.387 4.783
C -0.625 -0.080 1.933
N -0.149 0.634 2.887
H 0.801 1.187 -2.253
C 1.037 0.151 -2.502
C -0.846 -0.895 -0.358
Si -0.408 -0.979 -2.175
SMILES: CC(=O)O/N=C\C=C\[Si](C)(C)C